Enthalpies of isomers of C16H15NO, calculated (gas phase, 298.15 K, from a machine-learned potential, ±0.3 kcal/mol):

{"isomer": "Nc1ccc([C@H]2C=C[C@@H](c3ccco3)C=C2)cc1", "relative_enthalpy_kcal_per_mol": 0.0}
{"isomer": "Nc1ccc([C@H]2C=C[C@H](c3ccco3)C=C2)cc1", "relative_enthalpy_kcal_per_mol": 0.6}